Calculated geometry (isolated molecules, Å, at the energy minimum):

CC[C@H]1CC[C@H](B(O)O)O1, C6H13BO3

Rotational constants (GHz): 3.255, 0.671, 0.592

23
CC[C@H]1CC[C@H](B(O)O)O1
O -3.4118 0.1848 -0.2764
H 1.5530 -1.6504 0.0097
H 1.6378 1.8105 0.0930
H -0.9311 0.5425 1.8601
O -0.7486 0.6808 -0.2012
C -1.2053 -0.0334 0.9683
H -0.3422 -1.7838 1.9508
H 3.4840 1.6697 -1.6098
C -0.4034 -1.3334 0.9629
H 0.3478 -0.3565 -1.5960
C 2.8136 0.8302 -1.4357
C 1.4850 1.3027 -0.8618
H -0.8493 -2.0600 0.2806
H 3.3155 0.1388 -0.7590
C 0.5168 0.1593 -0.6434
H -2.7590 0.5768 -0.8679
C 0.9368 -0.8523 0.4185
B -2.7717 -0.2068 0.8547
O -3.4594 -0.7749 1.8812
H 2.6674 0.3179 -2.3873
H 1.0199 2.0240 -1.5353
H 1.5015 -0.3469 1.2057
H -4.3972 -0.8395 1.6883

CC[C@H]1CC[C@H](C(=O)OC)c2cnoc21, C11H15NO3

Rotational constants (GHz): 1.139, 0.387, 0.305

30
CC[C@H]1CC[C@H](C(=O)OC)c2cnoc21
H -4.9092 -0.2287 -0.2997
C 1.6512 -0.1019 -0.6903
H 2.9824 1.3300 0.1908
C -0.0701 -1.3883 0.6820
C -1.3506 1.9668 -0.7257
H -0.1915 -2.0574 1.5334
H -0.9899 0.2113 1.8166
H 3.0816 1.2428 -1.5540
C -2.4776 -0.6736 0.6193
C -0.6802 0.8315 -0.1953
H 2.0435 -1.7779 0.6116
C 4.1816 -0.3057 -0.5445
H 1.6566 -0.7833 -1.5491
H -4.9817 -0.8972 1.3387
H 5.1166 0.2495 -0.5906
O -3.3361 0.3082 0.9444
O -2.8249 -1.7557 0.2253
H -5.2740 0.8461 1.0798
C 2.9909 0.6356 -0.6532
C -4.7172 -0.0231 0.7501
H -0.3353 -1.9609 -0.2081
H 4.1733 -0.8607 0.3925
H 1.6243 -0.2931 1.4500
N -0.6276 2.5900 -1.6197
H 4.1819 -1.0281 -1.3617
C -1.0458 -0.2184 0.8121
C 1.3793 -0.9153 0.5831
C 0.5085 0.8385 -0.8470
O 0.5697 1.8713 -1.7016
H -2.3298 2.3476 -0.4895

CC[C@H]1CC[C@H](C(=O)O[C@H]2CCNC2)CN1, C12H22N2O2

Rotational constants (GHz): 1.510, 0.204, 0.194

38
CC[C@H]1CC[C@H](C(=O)O[C@H]2CCNC2)CN1
C -1.5612 -1.9203 -4.9437
H -0.6946 -1.5237 -5.4734
O 1.1101 2.1538 0.2358
C 0.3545 1.2999 0.6294
N -0.0846 -1.8435 -1.4369
C -0.3962 0.3386 -0.2512
H -0.7844 1.2974 4.1205
H -2.0762 -2.7101 -3.0082
H 0.3648 -0.9112 -3.2176
H 2.7206 0.9755 2.0916
H 1.4323 -0.5001 -1.0098
C 1.1537 0.6344 4.9482
H -2.3318 -1.1512 -4.9398
H -0.4886 -3.1926 -3.5752
H -1.2710 -0.0176 0.2972
N 2.1103 0.1444 3.9486
H 0.8705 2.8904 2.5116
C -0.5380 -1.2579 -2.6996
C 2.2707 1.2736 3.0351
H 0.6066 -0.1960 5.3874
C 0.2335 1.6622 4.2397
H 2.9170 2.0187 3.5050
H -0.8742 -2.2847 -0.9774
H -1.6987 0.4095 -3.4436
C -1.4555 -0.0541 -2.4868
O 0.1211 1.0537 1.9330
H 1.7135 1.1234 5.7460
H 0.0706 1.4066 -2.0414
C -1.1841 -2.3536 -3.5339
C 0.5147 -0.8689 -0.5433
C -0.8163 0.9808 -1.5672
C 0.8735 1.8642 2.8676
H -1.5040 1.8072 -1.3830
H -1.9428 -2.7642 -5.5160
H 1.6768 -0.6125 3.4332
H -2.3973 -0.4085 -2.0519
H 0.7931 -1.3677 0.3856
H 0.1917 2.6036 4.7843

CC[C@H]1CC[C@H](C(=O)O[C@@H]2CCNC2)CN1, C12H22N2O2

Rotational constants (GHz): 1.361, 0.206, 0.192

38
CC[C@H]1CC[C@H](C(=O)O[C@@H]2CCNC2)CN1
C 0.2128 3.7659 0.7562
C 1.4992 3.0497 0.3471
O 0.2809 1.9020 -1.7057
H 0.7411 -0.6264 -2.8893
H -0.3248 -4.6751 -0.7695
N 0.3346 3.8626 2.2079
H 3.4217 3.7374 1.1483
H 0.1960 4.7486 0.2650
C -1.1266 -2.7176 -1.0418
H 1.8532 3.3913 -0.6215
N -0.0978 -2.3124 -1.9950
H -2.1014 -2.2653 -1.2997
C 0.0228 -0.8642 -2.1060
H -0.3096 -2.7056 -2.9028
C -0.7273 -2.2045 0.3358
O 1.3149 1.6233 0.2722
H -1.4238 -4.5312 -2.1262
H -0.9264 -0.3774 -2.3697
C 0.4958 -0.3150 -0.7705
H -2.5153 -5.8431 -0.3553
C -2.4192 -4.7646 -0.2400
C 2.4782 3.3244 1.4963
H -0.6761 3.2168 0.4562
H -3.3661 -4.3119 -0.5364
H 2.0039 4.1690 3.4646
H 1.4629 -0.7603 -0.5254
C -0.5025 -0.6967 0.3277
H -0.1452 -0.3501 1.2968
H 2.6765 2.3843 2.0060
H 1.8962 5.3171 2.1163
H -2.2684 -4.5601 0.8189
C 0.6721 1.1789 -0.8217
H -1.4979 -2.4548 1.0655
H -1.4510 -0.1878 0.1282
H 0.1941 -2.7127 0.6336
H -0.3248 4.5209 2.5987
C 1.7186 4.2761 2.4203
C -1.2713 -4.2313 -1.0853

CC[C@H]1CC[C@@H](C(=O)O[C@H]2CCNC2)CN1, C12H22N2O2

Rotational constants (GHz): 0.951, 0.282, 0.250

38
CC[C@H]1CC[C@@H](C(=O)O[C@H]2CCNC2)CN1
H 2.8932 -1.9011 -0.1686
C -1.9631 -1.9044 -0.8131
H 3.7146 1.9267 0.9175
C 2.8289 0.0711 0.7500
H -1.7036 -2.9560 -0.7021
O 1.5226 -0.7354 -1.1616
C -2.7294 0.0197 0.4693
C -3.1459 0.4290 1.8742
O 0.5509 -2.0017 0.4190
C 3.8752 -0.3434 -1.3941
H -0.5773 -1.4695 -2.4174
H -1.8694 1.9144 -0.1447
H 4.5879 -1.1195 -1.6621
H -0.2810 0.9435 -1.8133
H -4.4526 2.0525 1.2839
H 1.8459 0.2465 1.1802
H -2.2944 0.2776 2.5454
H 3.4041 0.0242 -2.3027
C 0.4727 -1.3547 -0.5991
C 2.7743 -0.8609 -0.4580
C -1.1314 0.3703 -1.4474
N 3.4102 1.2890 0.1952
H -2.8436 2.5819 1.7680
H -3.9269 -0.2587 2.2003
C -1.5766 0.8659 -0.0757
H 5.3562 0.4351 -0.0163
H -2.7965 -1.8412 -1.5178
H -1.9496 0.5035 -2.1602
N -2.4223 -1.4091 0.4756
H -0.7398 0.8138 0.6313
C -0.7875 -1.1238 -1.4018
H -4.0034 2.0753 2.9859
H -1.6967 -1.5908 1.1600
H 4.8940 1.5967 -1.2747
C -3.6358 1.8662 1.9825
H -3.5895 0.1524 -0.2002
H 3.4654 -0.3948 1.5155
C 4.5203 0.8100 -0.6232

CC[C@H]1CC[C@@H](C(=O)O[C@@H]2CCNC2)CN1, C12H22N2O2

Rotational constants (GHz): 0.810, 0.326, 0.275

38
CC[C@H]1CC[C@@H](C(=O)O[C@@H]2CCNC2)CN1
H 1.7253 -2.4665 0.4658
C 1.4067 -1.9371 -1.6056
N -1.0362 -0.8541 -0.5813
H 1.1830 -2.9843 -1.8252
H -3.5170 0.0443 -1.4356
H -2.0043 -0.8461 -0.2898
C 0.5021 -1.0361 -2.4422
H 1.3383 0.3101 3.9922
C 1.7585 1.2170 2.0648
H 2.0705 1.9242 4.0678
H -0.2707 2.4537 4.4333
H -0.6183 -2.8686 -0.0253
H -1.6828 -0.3668 -3.8588
H -3.8987 0.3842 -3.1100
O 1.3517 -0.0845 1.5897
H -0.7732 1.2827 3.1944
C 0.9448 2.3227 1.3709
H 0.2516 1.8431 0.6716
H -0.4861 -1.6547 1.2618
H -3.6744 -1.2832 -2.5889
C -1.8276 -0.1664 -2.7950
C 1.7126 -0.3658 0.3278
C -0.9557 -1.1365 -2.0143
C -0.3057 -1.8391 0.2056
C 1.1811 -1.7147 -0.1126
O 2.3961 0.3672 -0.3426
C 1.3591 1.2959 3.5343
C -3.3106 -0.2627 -2.4612
H -1.3072 -2.1645 -2.2202
H 2.4512 -1.7617 -1.8581
H -0.5846 3.4633 2.1565
H -1.4657 0.8467 -2.6072
H 1.5768 3.0090 0.8127
C 0.0093 1.9965 3.4864
H 2.8266 1.3172 1.8961
H 0.8237 0.0006 -2.3322
H 0.5859 -1.3007 -3.4979
N 0.2641 3.0159 2.4722